**Calculated enthalpies of isomers (gas phase, 298.15 K)**

**C5H9NOS (±0.8 kJ/mol)**

isomer          relative enthalpy (kJ/mol)
CC(=O)C/N=C/CS  0
CC(=O)C/N=C\CS  10

**C3H4F3O4P (±0.9 kJ/mol)**

isomer                   relative enthalpy (kJ/mol)
O=P(O)(O)O/C=C/C(F)(F)F  0
O=P(O)(O)O/C=C\C(F)(F)F  8

**C9H9N (±1.9 kJ/mol)**

isomer               relative enthalpy (kJ/mol)
N#CCCc1ccccc1        0
C=Cc1ccnc(C=C)c1     92
[C-]#[N+]CCc1ccccc1  94
C=Cc1cncc(C=C)c1     101
CC#Cc1cccc(N)c1      113
C#CCc1cccc(N)c1      142
C#CCc1ccc(N)cc1      144
C#Cc1ccccc1NC        151

**C11H16N2O7 (±1.3 kJ/mol)**

isomer                                                relative enthalpy (kJ/mol)
C[C@@]1(/C(=N/[C@]2(O)CCOCO[C@H]2C(=O)O)C(=O)O)CN1    0
C[C@@]1(/C(=N/[C@]2(O)CCOCO[C@@H]2C(=O)O)C(=O)O)CN1   5
C[C@@]1(/C(=N/[C@@]2(O)CCOCO[C@@H]2C(=O)O)C(=O)O)CN1  7
C[C@@]1(/C(=N\[C@@]2(O)CCOCO[C@@H]2C(=O)O)C(=O)O)CN1  27

**C5H8Cl2O2 (±1.7 kJ/mol)**

isomer                 relative enthalpy (kJ/mol)
O=C(O)[C@@H](Cl)CCCCl  0
COC(=O)[C@@H](Cl)CCCl  40
O=C(CCCl)[C@@H](O)CCl  65

**C12H20N4O (±1.1 kJ/mol)**

isomer                                 relative enthalpy (kJ/mol)
N#C[C@@H]1CCC[C@H](CC(=O)N2CCNC2)NC1   0
N#C[C@@H]1CCC[C@@H](CC(=O)N2CCNC2)NC1  5